## Conformers (computed, gas phase, atoms numbered as in the SMILES, hydrogens last, ±0.1 kcal/mol)

### NC(=O)C(=O)C(=O)CCl

{"conformer": "1", "shape": "H10-N1-C2-O3 177°; N1-C2-C4-O5 8°; C2-C4-C6-O7 -123°; C4-C6-C8-Cl9 36°", "relative_energy_kcal_per_mol": 0.00}
{"conformer": "2", "shape": "H10-N1-C2-O3 -174°; N1-C2-C4-O5 -11°; C2-C4-C6-O7 -64°; C4-C6-C8-Cl9 -48°", "relative_energy_kcal_per_mol": 1.26}
{"conformer": "3", "shape": "H10-N1-C2-O3 2°; N1-C2-C4-O5 13°; C2-C4-C6-O7 90°; C4-C6-C8-Cl9 -173°", "relative_energy_kcal_per_mol": 2.09}
{"conformer": "4", "shape": "H10-N1-C2-O3 -3°; N1-C2-C4-O5 -16°; C2-C4-C6-O7 -74°; C4-C6-C8-Cl9 174°", "relative_energy_kcal_per_mol": 2.09}
{"conformer": "5", "shape": "H10-N1-C2-O3 1°; N1-C2-C4-O5 -8°; C2-C4-C6-O7 -102°; C4-C6-C8-Cl9 175°", "relative_energy_kcal_per_mol": 2.10}

### NC(=O)C(=O)C(=O)CO

{"conformer": "1", "shape": "H10-N1-C2-O3 178°; N1-C2-C4-O5 7°; C2-C4-C6-O7 109°; C4-C6-C8-O9 8°; C6-C8-O9-H14 69°; hydrogen bond O9-H···O3 2.08 Å", "relative_energy_kcal_per_mol": 0.00}
{"conformer": "2", "shape": "H10-N1-C2-O3 3°; N1-C2-C4-O5 15°; C2-C4-C6-O7 72°; C4-C6-C8-O9 -176°; C6-C8-O9-H14 -3°; hydrogen bond O9-H···O7 2.09 Å", "relative_energy_kcal_per_mol": 0.73}
{"conformer": "3", "shape": "H10-N1-C2-O3 -179°; N1-C2-C4-O5 -3°; C2-C4-C6-O7 113°; C4-C6-C8-O9 -21°; C6-C8-O9-H14 -80°", "relative_energy_kcal_per_mol": 2.39}